Computed forces (±0.009 eV/Å), one bond to hydrogen stretched or pressed. Atoms in the order of the SMILES, hydrogens last

molecule                      bond    relaxed length (Å)  length (Å)  force on H, away from its neighbour (eV/Å)  energy above the relaxed shape (eV)
C[Si](C)(C)[C@H]1CC[C@@H]1CN  C4–H19  1.090               1.308       -3.910                                      0.522